## Reaction thermochemistry (calculated, gas phase, 298.15 K, ±0.03 eV)

{"reaction": "COC(=O)COC(=O)CN(C)C + C ⇌ CN(C)C + COC(=O)COC(C)=O", "reaction_enthalpy_ev": 0.052}
{"reaction": "COC(=O)COC(=O)CN(C)C + C ⇌ CCN(C)C + COC(=O)COC=O", "reaction_enthalpy_ev": 0.358}
{"reaction": "COC(=O)COC(=O)CN(C)C + ClCl ⇌ COC(=O)COC(=O)C(Cl)N(C)C + Cl", "reaction_enthalpy_ev": -1.308}
{"reaction": "COC(=O)COC(=O)CN(C)C + ClCl ⇌ COC(=O)C(Cl)OC(=O)CN(C)C + Cl", "reaction_enthalpy_ev": -1.100}
{"reaction": "COC(=O)COC(=O)CN(C)C + O ⇌ CN(C)CC(=O)OCC(=O)O + CO", "reaction_enthalpy_ev": 0.206}
{"reaction": "COC(=O)COC(=O)CN(C)C + O ⇌ CN(C)CC(=O)O + COC(=O)CO", "reaction_enthalpy_ev": -0.001}
{"reaction": "COC(=O)COC(=O)CNC(C)=O + O ⇌ CC(=O)NCC(=O)O + COC(=O)CO", "reaction_enthalpy_ev": 0.063}
{"reaction": "COC(=O)COC(=O)CNC(C)=O + ClCl ⇌ CC(=O)NCC(=O)OCC(=O)OCCl + Cl", "reaction_enthalpy_ev": -1.166}
{"reaction": "COC(=O)COC(=O)CNC(C)=O + ClCl ⇌ COC(=O)C(Cl)OC(=O)CNC(C)=O + Cl", "reaction_enthalpy_ev": -1.045}
{"reaction": "COC(=O)COC(=O)CNC(C)=O + C ⇌ CNC(C)=O + COC(=O)COC(C)=O", "reaction_enthalpy_ev": 0.165}
{"reaction": "COC(=O)COC(=O)CNC(C)=O + O ⇌ CC(=O)NCC(=O)OCC(=O)O + CO", "reaction_enthalpy_ev": 0.231}
{"reaction": "COC(=O)COC(=O)CNC(C)=O + O ⇌ CC(=O)O + COC(=O)COC(=O)CN", "reaction_enthalpy_ev": 0.225}
{"reaction": "COC(=O)COC(=O)CO + O ⇌ CO + O=C(O)COC(=O)CO", "reaction_enthalpy_ev": 0.231}
{"reaction": "COC(=O)COC(=O)CO + ClCl ⇌ COC(=O)COC(=O)C(O)Cl + Cl", "reaction_enthalpy_ev": -1.285}
{"reaction": "COC(=O)COC(=O)CO + O ⇌ COC(=O)CO + O=C(O)CO", "reaction_enthalpy_ev": 0.059}
{"reaction": "COC(=O)COC(=O)CO ⇌ COC(=O)COC(=O)C=O + [H][H]", "reaction_enthalpy_ev": 1.144}
{"reaction": "COC(=O)COC(=O)CO + C ⇌ COC(=O)CO + COC(C)=O", "reaction_enthalpy_ev": 0.064}
{"reaction": "COC(=O)COC(=O)CO + ClCl ⇌ O=C(CO)OCC(=O)OCCl + Cl", "reaction_enthalpy_ev": -1.126}
{"reaction": "COC(=O)COC(=O)CO + C ⇌ CO + COC(=O)COC(C)=O", "reaction_enthalpy_ev": 0.213}
{"reaction": "COC(=O)COC(=O)COC(C)=O + O ⇌ CC(=O)OCC(=O)OCC(=O)O + CO", "reaction_enthalpy_ev": 0.228}
{"reaction": "COC(=O)COC(=O)COC(C)=O + O ⇌ CC(=O)O + COC(=O)COC(=O)CO", "reaction_enthalpy_ev": 0.072}
{"reaction": "COC(=O)COC(=O)COC(C)=O + ClCl ⇌ COC(=O)COC(=O)C(Cl)OC(C)=O + Cl", "reaction_enthalpy_ev": -1.045}
{"reaction": "COC(=O)COC(=O)COC(C)=O + C ⇌ CCOC(=O)COC(C)=O + COC=O", "reaction_enthalpy_ev": 0.257}
{"reaction": "COC(=O)COC(=O)COC(C)=O + C ⇌ CCOC(C)=O + COC(=O)COC=O", "reaction_enthalpy_ev": 0.296}
{"reaction": "COC(=O)COC(=O)COC(C)=O + ClCl ⇌ COC(=O)COC(=O)COC(=O)CCl + Cl", "reaction_enthalpy_ev": -0.942}
{"reaction": "COC(=O)COC(=O)COO + C ⇌ COC(=O)COC(C)=O + COO", "reaction_enthalpy_ev": 0.159}
{"reaction": "COC(=O)COC(=O)COO + ClCl ⇌ COC(=O)C(Cl)OC(=O)COO + Cl", "reaction_enthalpy_ev": -1.048}
{"reaction": "COC(=O)COC(=O)COO + O ⇌ COC(=O)CO + O=C(O)COO", "reaction_enthalpy_ev": 0.066}
{"reaction": "COC(=O)COC(=O)COO + O ⇌ CO + O=C(O)COC(=O)COO", "reaction_enthalpy_ev": 0.237}
{"reaction": "COC(=O)COC(=O)COO + C ⇌ CCOC(=O)COO + COC=O", "reaction_enthalpy_ev": 0.244}
{"reaction": "COC(=O)COC(=O)COO + ClCl ⇌ O=C(COO)OCC(=O)OCCl + Cl", "reaction_enthalpy_ev": -1.175}
{"reaction": "COC(=O)COC(=O)COO ⇌ COC(=O)COC(=O)C=O + O", "reaction_enthalpy_ev": -2.173}
{"reaction": "COC(=O)COC(=O)COO + CSC ⇌ COC(=O)COC(=O)CO + CS(C)=O", "reaction_enthalpy_ev": -1.994}
{"reaction": "COC(=O)COC(=O)COP(=O)(O)O + C ⇌ COC(=O)COC(C)=O + COP(=O)(O)O", "reaction_enthalpy_ev": 0.261}
{"reaction": "COC(=O)COC(=O)COP(=O)(O)O + C ⇌ COC(=O)COP(=O)(O)O + COC(C)=O", "reaction_enthalpy_ev": 0.102}
{"reaction": "COC(=O)COC(=O)COP(=O)(O)O + ClCl ⇌ COC(=O)C(Cl)OC(=O)COP(=O)(O)O + Cl", "reaction_enthalpy_ev": -0.966}
{"reaction": "COC(=O)COC(=O)COP(=O)(O)O + O ⇌ COC(=O)CO + O=C(O)COP(=O)(O)O", "reaction_enthalpy_ev": 0.119}
{"reaction": "COC(=O)COC(=O)COP(=O)(O)O + ClCl ⇌ O=C(COC(=O)COP(=O)(O)O)OCCl + Cl", "reaction_enthalpy_ev": -1.187}
{"reaction": "COC(=O)COC(=O)COP(=O)(O)O + O ⇌ COC(=O)COC(=O)CO + O=P(O)(O)O", "reaction_enthalpy_ev": 0.193}
{"reaction": "COC(=O)COC(=O)COP(=O)(O)O + O ⇌ CO + O=C(O)COC(=O)COP(=O)(O)O", "reaction_enthalpy_ev": 0.250}
{"reaction": "COC(=O)COC(=O)CO[N+](=O)[O-] + C ⇌ COC(=O)CO[N+](=O)[O-] + COC(C)=O", "reaction_enthalpy_ev": 0.078}
{"reaction": "COC(=O)COC(=O)CO[N+](=O)[O-] + C ⇌ CCOC(=O)CO[N+](=O)[O-] + COC=O", "reaction_enthalpy_ev": 0.253}
{"reaction": "COC(=O)COC(=O)CO[N+](=O)[O-] + O ⇌ COC(=O)COC(=O)CO + O[N+](=O)[O-]", "reaction_enthalpy_ev": 0.100}
{"reaction": "COC(=O)COC(=O)CO[N+](=O)[O-] + O ⇌ CO + O=C(O)COC(=O)CO[N+](=O)[O-]", "reaction_enthalpy_ev": 0.235}
{"reaction": "COC(=O)COC(=O)CO[N+](=O)[O-] + O ⇌ COC(=O)CO + O=C(O)CO[N+](=O)[O-]", "reaction_enthalpy_ev": 0.087}
{"reaction": "COC(=O)COC(=O)CO[N+](=O)[O-] + ClCl ⇌ COC(=O)C(Cl)OC(=O)CO[N+](=O)[O-] + Cl", "reaction_enthalpy_ev": -1.047}
{"reaction": "COC(=O)COC(=O)CO[N+](=O)[O-] + ClCl ⇌ COC(=O)COC(=O)C(Cl)O[N+](=O)[O-] + Cl", "reaction_enthalpy_ev": -0.955}
{"reaction": "COC(=O)COC(=O)CS + C ⇌ CCS + COC(=O)COC=O", "reaction_enthalpy_ev": 0.342}
{"reaction": "COC(=O)COC(=O)CS + O ⇌ CO + O=C(O)COC(=O)CS", "reaction_enthalpy_ev": 0.230}
{"reaction": "COC(=O)COC(=O)CS + ClCl ⇌ COC(=O)C(Cl)OC(=O)CS + Cl", "reaction_enthalpy_ev": -1.065}
{"reaction": "COC(=O)COC(=O)CS + C ⇌ COC(=O)COC(C)=O + CS", "reaction_enthalpy_ev": 0.039}
{"reaction": "COC(=O)COC(=O)CS + ClCl ⇌ COC(=O)COC(=O)C(S)Cl + Cl", "reaction_enthalpy_ev": -1.038}
{"reaction": "COC(=O)COC(=O)CS + O ⇌ COC(=O)CO + O=C(O)CS", "reaction_enthalpy_ev": 0.081}